Calculated enthalpies of isomers (isolated molecules, 298.15 K)

**C13H16N2 (±1 kJ/mol)**

| isomer | ΔH relative to the lowest isomer listed (kJ/mol) |
| --- | --- |
| C(#C[C@H]1CN[C@H]2CC[C@@H]2C1)c1cc[nH]c1 | 42.7 |
| C(#C[C@H]1CN[C@@H]2CC[C@H]2C1)c1cc[nH]c1 | 27.1 |
| C(#C[C@H]1CN[C@H]2CC[C@H]2C1)c1cc[nH]c1 | 12.3 |
| C(#C[C@H]1CN[C@@H]2CC[C@@H]2C1)c1cc[nH]c1 | 0.0 |

**C4H4F3NO4 (±0.9 kJ/mol)**

| isomer | ΔH relative to the lowest isomer listed (kJ/mol) |
| --- | --- |
| O=C(COC(F)(F)F)O/N=C/O | 14.0 |
| O=C(COC(F)(F)F)O/N=C\O | 0.0 |

**C16H20O (±3 kJ/mol)**

| isomer | ΔH relative to the lowest isomer listed (kJ/mol) |
| --- | --- |
| C=C[C@H](OC/C=C/Cc1ccccc1)C1CC1 | 287.1 |
| C=CC[C@H](C=C)C[C@H](C=C)Oc1ccccc1 | 252.8 |
| C=C(CO/C=C\c1ccc(C)cc1)C1CCC1 | 246.8 |
| O=C1CC[C@H](C2CC2)C[C@@H]1Cc1ccccc1 | 96.7 |
| CC(C)(C)c1cc(CCO)c2ccccc2c1 | 0.0 |

**C6H7O4P (±2 kJ/mol)**

| isomer | ΔH relative to the lowest isomer listed (kJ/mol) |
| --- | --- |
| C=Cc1ccc(P(=O)(O)O)o1 | 172.5 |
| phenyl phosphate, O=P(O)(O)Oc1ccccc1 | 0.0 |

**C16H30N4O2Si (±1.4 kJ/mol)**

| isomer | ΔH relative to the lowest isomer listed (kJ/mol) |
| --- | --- |
| CC(=O)[C@H]1C[C@@H]2N[C@H](/N=N/[C@@H]3C[C@@H]([Si](C)(C)C)CN3)COC[C@H]21 | 17.5 |
| CC(=O)[C@H]1C[C@@H]2N[C@H](/N=N/[C@H]3C[C@@H]([Si](C)(C)C)CN3)COC[C@H]21 | 13.6 |
| CC(=O)[C@H]1C[C@@H]2N[C@H](/N=N/[C@@H]3C[C@H]([Si](C)(C)C)CN3)COC[C@@H]21 | 0.0 |

**C4H4F2N2O (±1.7 kJ/mol)**

| isomer | ΔH relative to the lowest isomer listed (kJ/mol) |
| --- | --- |
| N#CC/C(=N\O)C(F)F | 52.5 |
| [N-]=[N+]=CC(=O)CC(F)F | 0.0 |